**Conformers (computed, isolated molecules, atoms numbered as in the SMILES, hydrogens last, ±0.1 kcal/mol)**

CN[C@H](F)[C@](C)(C(=O)OC)[C@H]1Cc2ccc(OCCN)cc2N1:

conformer	shape	relative energy (kcal/mol)
1	C1-N2-C3-F4 -64°; N2-C3-C5-C6 60°; C3-C5-C7-O8 -60°; C5-C7-O9-C10 -180°; C3-C5-C11-C12 171°	0.00
2	C1-N2-C3-F4 -59°; N2-C3-C5-C6 -167°; C3-C5-C7-O8 -58°; C5-C7-O9-C10 -180°; C3-C5-C11-C12 -173°; hydrogen bond N2-H···O8 2.18 Å	1.11
3	C1-N2-C3-F4 -59°; N2-C3-C5-C6 -167°; C3-C5-C7-O8 -57°; C5-C7-O9-C10 -180°; C3-C5-C11-C12 -174°; hydrogen bond N2-H···O8 2.18 Å	1.26
4	C1-N2-C3-F4 -68°; N2-C3-C5-C6 163°; C3-C5-C7-O8 -113°; C5-C7-O9-C10 -176°; C3-C5-C11-C12 -64°; hydrogen bond N23-H···O8 2.24 Å	4.43
5	C1-N2-C3-F4 -65°; N2-C3-C5-C6 -70°; C3-C5-C7-O8 -136°; C5-C7-O9-C10 179°; C3-C5-C11-C12 59°; hydrogen bond N23-H···O8 2.18 Å	5.74

CN[C@H](F)[C@](C)(C(=O)OC)[C@@H]1Cc2ccc(OCCN)cc2N1:

conformer	shape	relative energy (kcal/mol)
1	C1-N2-C3-F4 -61°; N2-C3-C5-C6 -170°; C3-C5-C7-O8 -47°; C5-C7-O9-C10 179°; C3-C5-C11-C12 -62°; hydrogen bond N2-H···O8 2.12 Å	0.00
2	C1-N2-C3-F4 -62°; N2-C3-C5-C6 60°; C3-C5-C7-O8 -72°; C5-C7-O9-C10 -178°; C3-C5-C11-C12 -77°	1.34
3	C1-N2-C3-F4 -59°; N2-C3-C5-C6 -172°; C3-C5-C7-O8 -70°; C5-C7-O9-C10 -178°; C3-C5-C11-C12 -63°; hydrogen bond N2-H···O8 2.22 Å	1.89
4	C1-N2-C3-F4 -67°; N2-C3-C5-C6 61°; C3-C5-C7-O8 -54°; C5-C7-O9-C10 -180°; C3-C5-C11-C12 179°; hydrogen bond N23-H···O8 2.08 Å	1.95
5	C1-N2-C3-F4 -61°; N2-C3-C5-C6 -170°; C3-C5-C7-O8 -49°; C5-C7-O9-C10 179°; C3-C5-C11-C12 -63°; hydrogen bond N2-H···O8 2.12 Å	2.70

FC(F)(F)Oc1ccc(CN[C@H]2CCCCS2)cn1:

conformer	shape	relative energy (kcal/mol)
1	F1-C2-O5-C6 -63°; C2-O5-C6-C7 -178°; C8-C9-C10-N11 -58°; C9-C10-N11-C12 -65°; C10-N11-C12-C13 178°; N11 on C12 equatorial	0.00
2	F1-C2-O5-C6 62°; C2-O5-C6-C7 179°; C8-C9-C10-N11 -136°; C9-C10-N11-C12 -176°; C10-N11-C12-C13 175°; N11 on C12 equatorial	1.43
3	F1-C2-O5-C6 62°; C2-O5-C6-C7 -180°; C8-C9-C10-N11 -55°; C9-C10-N11-C12 -179°; C10-N11-C12-C13 -64°; N11 on C12 equatorial	2.14
4	F1-C2-O5-C6 179°; C2-O5-C6-C7 -178°; C8-C9-C10-N11 41°; C9-C10-N11-C12 92°; C10-N11-C12-C13 -60°; N11 on C12 equatorial	2.25
5	F1-C2-O5-C6 60°; C2-O5-C6-C7 -178°; C8-C9-C10-N11 -77°; C9-C10-N11-C12 -56°; C10-N11-C12-C13 168°; N11 on C12 equatorial	2.55

CC#CC/C(=N/O)c1ccc(C(F)(F)F)cc1:

conformer	shape	relative energy (kcal/mol)
1	C3-C4-C5-N6 127°; C5-N6-O7-H23 -177°; C4-C5-C8-C9 136°; C10-C11-C12-F13 -156°	0.00
2	C3-C4-C5-N6 126°; C5-N6-O7-H23 -177°; C4-C5-C8-C9 -44°; C10-C11-C12-F13 -46°	0.01
3	C3-C4-C5-N6 -124°; C5-N6-O7-H23 177°; C4-C5-C8-C9 -133°; C10-C11-C12-F13 93°	0.01
4	C3-C4-C5-N6 -124°; C5-N6-O7-H23 177°; C4-C5-C8-C9 44°; C10-C11-C12-F13 -23°	0.02
5	C3-C4-C5-N6 -122°; C5-N6-O7-H23 178°; C4-C5-C8-C9 48°; C10-C11-C12-F13 -110°	0.04